## Geometry (computed, gas phase, Å, at the energy minimum)

### C1CCC[C@H]2[C@H](CC1)CCN2CCCc1nnno1, C14H24N4O

Rotational constants (GHz): 0.576, 0.287, 0.271

43
C1CCC[C@H]2[C@H](CC1)CCN2CCCc1nnno1
C -1.0905 2.6095 1.9861
C 0.9125 -2.4390 -0.5771
H 1.4626 -3.8104 -2.1342
C -1.2066 1.0995 2.2316
H -0.9483 3.1147 2.9452
C -1.0852 0.2327 0.9773
H 1.9167 -2.0236 -0.4886
C 0.9768 -1.9347 -3.0522
H 2.9698 1.3724 1.6083
H 2.0641 3.3073 0.6470
C 1.4424 0.4526 0.3922
H 1.1900 1.0291 -0.5002
H 1.5317 0.9608 2.4886
O 0.2207 0.3783 -2.9238
H 0.8310 -3.2527 0.1612
C -0.0166 3.0743 1.0062
H -1.3459 -2.9485 0.3389
H -1.9794 -1.9671 -0.9847
C 0.7458 -3.0029 -1.9812
N -0.0576 -1.3951 -0.3217
C 1.4350 2.8332 1.4050
N -1.9036 0.1707 -3.1643
H -2.0280 -1.4291 1.9610
H -2.0511 2.9583 1.5987
H -0.2518 -3.4266 -2.1050
H -0.4739 0.7702 2.9700
C -1.4070 -1.9272 -0.0576
C -2.0241 -0.9728 0.9690
H -1.2989 0.8318 0.0868
H 2.2871 -0.1796 0.1158
H -0.1451 4.1495 0.8633
C 0.2672 -0.4487 0.7505
H -0.2024 2.6298 0.0263
H 1.9336 -1.4379 -2.8947
H -2.1825 0.9177 2.6881
H 1.6438 3.3542 2.3435
H -3.0485 -0.6966 0.7259
H 0.9971 -2.3963 -4.0392
N -1.3640 -1.0903 -3.2435
N -1.0327 1.0471 -2.9801
C 1.8808 1.3745 1.5418
C -0.0909 -0.9011 -3.0626
H 0.5257 -0.9880 1.6827

### C1CCC[C@H]2[C@@H](CC1)CCN2CCCc1nnno1, C14H24N4O

Rotational constants (GHz): 0.635, 0.253, 0.242

43
C1CCC[C@H]2[C@@H](CC1)CCN2CCCc1nnno1
H -0.0945 3.1866 -1.5965
C -1.5898 -3.1036 1.6356
H 2.7846 2.4554 -3.0145
H -2.5748 -1.5584 2.7645
C -1.5779 -1.9936 2.6872
N -3.3458 -1.9084 -1.2336
H -2.1977 -3.9386 1.9847
C 2.4710 -0.3199 -0.9032
C 1.0121 -0.5501 -0.4707
H 3.0371 0.1358 -0.0846
C 1.9314 2.6298 -1.0423
H -1.9095 1.3155 2.0281
H 0.4370 -1.3916 2.3088
C 2.8851 1.9790 -2.0362
H -1.3447 -2.4368 3.6561
H 2.0823 3.7101 -1.0560
O -1.4690 -2.8496 -0.7823
H -2.8847 0.1270 1.1351
H 2.9104 -1.3076 -1.0496
H 0.9660 -1.5255 0.0195
C -2.1516 -2.6563 0.3349
H 3.5631 0.0755 -2.7156
H -2.2908 2.4058 -0.1435
C -1.7040 1.4891 -0.1139
C -0.5466 -0.9195 2.3740
H -0.5809 -3.4772 1.4624
H 1.8430 0.2733 -2.8674
N -0.8130 -0.2612 1.1135
H -0.0660 2.4985 0.7716
C 0.3655 0.4188 0.5244
H 1.0998 0.6346 1.3129
H 0.3394 1.5708 -2.0836
H 2.2100 2.3074 -0.0362
H 3.9095 2.1679 -1.7054
C -0.2053 1.7536 -0.0202
C 2.6855 0.4708 -2.2012
N -2.3087 -2.3163 -1.7976
H -0.5039 -0.1958 3.2044
H -1.9411 0.8964 -1.0007
H 0.3689 -0.6446 -1.3498
N -3.3122 -2.1104 0.1256
C -1.9389 0.6668 1.1369
C 0.4495 2.2964 -1.2758

### C1CCC[C@H]2OC[C@H]3NCCC[C@H]3[C@H]2CC1, C14H25NO

Rotational constants (GHz): 1.044, 0.350, 0.315

41
C1CCC[C@H]2OC[C@H]3NCCC[C@H]3[C@H]2CC1
C 2.1412 -2.9468 0.1671
H 1.5700 -1.8935 -3.0922
H -3.4430 2.5047 -0.0469
C -1.1325 0.9606 -0.6285
H -1.4077 -1.0423 -1.2502
H 2.9637 -3.6271 0.3959
O -1.3460 -1.0722 1.4290
H 0.6499 2.1147 -1.0550
H 1.2615 -3.5857 0.0605
H 3.0666 -1.4040 -1.0438
H -0.0791 4.1605 0.1713
H -3.0650 0.2935 0.0272
H 1.6235 -0.0904 0.4988
C -2.2607 0.9244 0.4138
H 0.1837 -0.1426 -2.7649
C 0.5747 -0.5170 -1.8150
H -2.4231 4.2208 1.0781
H 0.4184 1.7895 0.6506
H -1.4044 3.0918 1.9449
H -1.5786 1.2590 -1.5862
H -2.5880 0.1808 2.4008
C -0.8024 3.3870 -0.0950
C 1.9781 -2.0143 1.3722
H 2.9655 -1.6639 1.6820
C 1.0879 -0.7967 1.1320
H 1.3622 0.1812 -1.5263
C 2.4253 -2.2799 -1.1853
H 0.4597 -2.6772 -2.0024
H -1.2651 3.6868 -1.0405
C -1.7702 0.2524 1.6875
N -2.8533 2.2248 0.7263
C -0.5825 -0.4654 -0.8154
C 1.2179 -1.8899 -2.0593
H 1.5795 -2.5959 2.2067
H 3.0156 -2.9863 -1.7716
C -0.2624 -1.1720 0.5057
C -1.8773 3.2829 0.9787
H -0.9657 0.8320 2.1543
C -0.1068 2.0417 -0.2735
H 0.9120 -0.2877 2.0808
H -0.2430 -2.2386 0.2877

### C1CCC[C@H]2OC[C@H]3NCCC[C@@H]3[C@@H]2CC1, C14H25NO

Rotational constants (GHz): 1.068, 0.337, 0.281

41
C1CCC[C@H]2OC[C@H]3NCCC[C@@H]3[C@@H]2CC1
H -0.1165 4.1655 0.7174
C 1.4612 -1.7439 -3.1260
H -1.2680 3.7260 2.7512
H 0.5676 -2.0562 -3.6695
H 1.7990 0.4824 0.5285
H 1.5474 -1.7772 0.1627
C 1.9218 -2.8910 -2.2424
C -0.2096 0.3127 -0.2479
H 1.6546 2.8312 1.3006
C -0.4472 3.1349 0.8512
H -0.8607 2.8350 -0.1123
H -0.3194 -0.2833 1.8392
H -2.9175 -0.0798 1.8135
C -1.5656 3.1175 1.8935
H -0.7788 -1.1892 -1.6642
H 2.0869 -0.1774 -1.8138
H -0.9218 -3.3913 0.3282
N 0.8787 -3.1897 -1.2680
H 1.1409 -4.0033 -0.7248
C -2.2157 0.6349 1.3832
O -1.5061 -1.5110 0.7166
H 0.5907 1.7720 2.1731
C -1.0007 -0.2048 0.9771
H 2.8710 -2.6088 -1.7592
H -2.4442 3.6055 1.4646
C -1.9724 1.7383 2.4192
C 0.6255 -2.0665 -0.3692
C 1.1540 -0.5215 -2.2675
H 2.2345 -1.5078 -3.8587
H -0.8823 0.9538 -0.8231
C 0.7481 2.2335 1.1975
H -2.6952 1.0427 0.4893
H 0.7768 0.3001 -2.8815
H -0.0258 -2.5932 1.6440
H -2.8918 1.8735 2.9916
C 1.0131 1.1456 0.1547
H -1.2348 1.3791 3.1406
C -0.4599 -2.4577 0.6453
H 1.4130 1.6228 -0.7423
H 2.1046 -3.7863 -2.8360
C 0.1448 -0.8670 -1.1763

### C1CCC[C@H]2OC[C@@H]3NCCC[C@H]3[C@@H]2CC1, C14H25NO

Rotational constants (GHz): 1.010, 0.346, 0.274

41
C1CCC[C@H]2OC[C@@H]3NCCC[C@H]3[C@@H]2CC1
C 1.2756 -1.2842 -3.7692
C -2.1396 0.0459 1.6797
C -1.2298 -0.6635 0.6806
C -1.0874 1.8145 3.2599
H 0.5830 -2.8266 -2.6425
H -0.7384 -0.3300 3.2808
H -1.9733 2.4205 3.4653
C 0.9933 0.4286 1.2538
H -0.4070 1.0596 -0.2838
H 1.9969 0.1912 0.8981
H 1.2381 1.0178 -2.1895
H -1.1137 -2.7943 -0.8431
C 1.0071 1.8788 1.7374
H -0.9908 2.4802 1.2192
C -0.0257 0.1230 0.1400
H -2.5338 0.9490 1.2081
H 3.0622 -0.1261 -3.4166
H -2.2749 -2.1751 -2.0359
H -2.9911 -0.6235 1.8007
H 0.8134 -0.4685 -4.3317
C 0.6403 -0.6596 -1.0006
H -0.1948 3.5257 2.3576
H 1.7178 -1.9648 -4.4966
C 2.3443 -0.7134 -2.8403
C -1.5484 0.3641 3.0589
O -2.1117 -1.0484 -0.3683
C -0.3807 -1.1536 -2.0249
C -1.5026 -1.8853 -1.3268
H 2.8983 -1.5383 -2.3823
H -0.4690 1.8675 4.1601
H -0.8366 -1.5788 1.1547
H -2.3100 0.1631 3.8137
H 1.4449 2.4956 0.9473
C 1.7122 0.1372 -1.7419
H 1.6782 1.9588 2.5972
C -0.3473 2.4750 2.1013
H 0.8243 -0.2473 2.0914
H -0.8189 -0.2796 -2.5208
H 2.4812 0.5047 -1.0614
N 0.2031 -1.9875 -3.0691
H 1.1116 -1.5523 -0.5606

### C1CCC[C@H]2S[C@H]3CCC[C@H]3[C@@H]2CC1, C13H22S

Rotational constants (GHz): 1.105, 0.441, 0.349

36
C1CCC[C@H]2S[C@H]3CCC[C@H]3[C@@H]2CC1
H 1.4591 1.7348 -2.6753
H 1.8823 -0.3317 1.1388
H 2.1267 -2.7088 1.5181
C 0.0025 -2.8473 1.7320
H 0.3990 4.1853 -2.0850
H 0.7346 -1.0679 2.7148
H -1.0495 3.2947 -0.2725
H -0.5667 -1.8513 3.5591
H -0.3978 3.1401 -3.2547
H 0.5390 -2.0028 -0.9886
C 1.3673 -1.8572 -0.2900
C 0.1611 0.4266 0.0607
H 0.2651 1.3136 0.6970
H 0.0843 -3.6968 2.4120
H -2.0305 1.2928 -2.3358
C -1.5315 1.5227 -1.3940
S -2.4761 0.7790 -0.0337
C -0.0874 3.2192 -2.2110
H -1.2170 0.3458 2.5379
C -1.2483 -0.5969 1.9866
H 2.2689 -2.1157 -0.8485
C -0.2195 -1.5736 2.5628
H -0.8778 -3.0476 1.1148
C -1.2990 3.0294 -1.3017
C -0.1142 0.9114 -1.3669
C 1.2623 -2.8582 0.8632
C 0.8280 2.0405 -1.8424
H -0.0694 0.0480 -2.0355
H 2.1884 0.1256 -0.5080
H 1.3698 -3.8620 0.4451
C -1.1018 -0.3023 0.5030
C 1.4646 -0.3831 0.1331
H 1.4924 2.3294 -1.0252
H -1.1943 -1.2328 -0.0582
H -2.2455 -1.0163 2.1461
H -2.1691 3.6132 -1.5984